# Calculated conformers of O=C(OCC(F)(F)F)[C@H]1CCC[C@@H]2CCC[C@@H]21 (isolated molecules, atoms numbered as in the SMILES, hydrogens last, machine-learned potential, ±0.1 kcal/mol)

conformer,shape,ΔE (kcal/mol)
1,O1-C2-O3-C4 2°; C2-O3-C4-C5 176°; O3-C4-C5-F6 179°; O1-C2-C9-C10 -95°; C2 on C9 equatorial; C14 on C13 axial; C16 on C17 equatorial,0.00
2,O1-C2-O3-C4 0°; C2-O3-C4-C5 178°; O3-C4-C5-F6 179°; O1-C2-C9-C10 118°; C2 on C9 equatorial; C14 on C13 axial; C16 on C17 equatorial,0.25
3,O1-C2-O3-C4 1°; C2-O3-C4-C5 -174°; O3-C4-C5-F6 -179°; O1-C2-C9-C10 -115°; C2 on C9 axial; C14 on C13 equatorial; C16 on C17 axial,0.55
4,O1-C2-O3-C4 0°; C2-O3-C4-C5 171°; O3-C4-C5-F6 -62°; O1-C2-C9-C10 -129°; C2 on C9 axial; C14 on C13 equatorial; C16 on C17 axial,0.57
5,O1-C2-O3-C4 -8°; C2-O3-C4-C5 -105°; O3-C4-C5-F6 -61°; O1-C2-C9-C10 -12°; C2 on C9 axial; C14 on C13 equatorial; C16 on C17 axial,0.60